# Calculated electron affinities of radicals (isolated molecules, 298.15 K, ±0.5 kcal/mol)

| radical | anion | electron affinity (kcal/mol) |
| --- | --- | --- |
| CC(=O)N[C](N)C(=O)OCCO | CC(=O)N[C-](N)C(=O)OCCO | 44.8 |
| CC(=O)NC([NH])C(=O)OCCO | CC(=O)NC([NH-])C(=O)OCCO | 48.3 |
| [CH2]C(=O)NC(N)C(=O)OCCO | [CH2-]C(=O)NC(N)C(=O)OCCO | 54.2 |
| CC(=O)NC(N)C(=O)OCC[O] | CC(=O)NC(N)C(=O)OCC[O-] | 63.6 |
| CC(=O)[N]C(N)C(=O)OCCO | CC(=O)[N-]C(N)C(=O)OCCO | 79.0 |